# Proton affinity by substituent (computed, isolated molecules, 298.15 K, from a machine-learned potential, ±2 kJ/mol)

{"substituent": "bromo", "molecule": "CON1CCC(Br)CC1=O", "product": "CON1CCC(Br)CC1=[OH+]", "proton_affinity_kj_per_mol": 913.7}
{"substituent": "tert-butyl", "molecule": "CON1CCC(C(C)(C)C)CC1=O", "product": "CON1CCC(C(C)(C)C)CC1=[OH+]", "proton_affinity_kj_per_mol": 934.5}
{"substituent": "phenyl", "molecule": "CON1CCC(c2ccccc2)CC1=O", "product": "CON1CCC(c2ccccc2)CC1=[OH+]", "proton_affinity_kj_per_mol": 929.9}
{"substituent": "acetamido", "molecule": "CON1CCC(NC(C)=O)CC1=O", "product": "CON1CCC(NC(C)=O)CC1=[OH+]", "proton_affinity_kj_per_mol": 945.9}
{"substituent": "methylsulfonyl", "molecule": "CON1CCC(S(C)(=O)=O)CC1=O", "product": "CON1CCC(S(C)(=O)=O)CC1=[OH+]", "proton_affinity_kj_per_mol": 924.7}
{"substituent": "carbamoyl", "molecule": "CON1CCC(C(N)=O)CC1=O", "product": "CON1CCC(C(N)=O)CC1=[OH+]", "proton_affinity_kj_per_mol": 943.3}
{"substituent": "cyano", "molecule": "CON1CCC(C#N)CC1=O", "product": "CON1CCC(C#N)CC1=[OH+]", "proton_affinity_kj_per_mol": 893.5}
{"substituent": "hydroxy", "molecule": "CON1CCC(O)CC1=O", "product": "CON1CCC(O)CC1=[OH+]", "proton_affinity_kj_per_mol": 925.3}
{"substituent": "hydroxymethyl", "molecule": "CON1CCC(CO)CC1=O", "product": "CON1CCC(CO)CC1=[OH+]", "proton_affinity_kj_per_mol": 934.8}
{"substituent": "isopropyl", "molecule": "CON1CCC(C(C)C)CC1=O", "product": "CON1CCC(C(C)C)CC1=[OH+]", "proton_affinity_kj_per_mol": 932.2}
{"substituent": "methoxycarbonyl", "molecule": "COC(=O)C1CCN(OC)C(=O)C1", "product": "COC(=O)C1CCN(OC)C(=[OH+])C1", "proton_affinity_kj_per_mol": 936.7}
{"substituent": "amino", "molecule": "CON1CCC(N)CC1=O", "product": "CON1CCC(N)CC1=[OH+]", "proton_affinity_kj_per_mol": 935.9}
{"substituent": "acetoxy", "molecule": "CON1CCC(OC(C)=O)CC1=O", "product": "CON1CCC(OC(C)=O)CC1=[OH+]", "proton_affinity_kj_per_mol": 924.1}
{"substituent": "methylthio", "molecule": "CON1CCC(SC)CC1=O", "product": "CON1CCC(SC)CC1=[OH+]", "proton_affinity_kj_per_mol": 929.3}
{"substituent": "formyl", "molecule": "CON1CCC(C=O)CC1=O", "product": "CON1CCC(C=O)CC1=[OH+]", "proton_affinity_kj_per_mol": 910.6}
{"substituent": "benzyl", "molecule": "CON1CCC(Cc2ccccc2)CC1=O", "product": "CON1CCC(Cc2ccccc2)CC1=[OH+]", "proton_affinity_kj_per_mol": 922.5}
{"substituent": "dimethylamino", "molecule": "CON1CCC(N(C)C)CC1=O", "product": "CON1CCC(N(C)C)CC1=[OH+]", "proton_affinity_kj_per_mol": 939.7}
{"substituent": "mercapto", "molecule": "CON1CCC(S)CC1=O", "product": "CON1CCC(S)CC1=[OH+]", "proton_affinity_kj_per_mol": 916.9}
{"substituent": "carboxy", "molecule": "CON1CCC(C(=O)O)CC1=O", "product": "CON1CCC(C(=O)O)CC1=[OH+]", "proton_affinity_kj_per_mol": 925.7}
{"substituent": "fluoro", "molecule": "CON1CCC(F)CC1=O", "product": "CON1CCC(F)CC1=[OH+]", "proton_affinity_kj_per_mol": 909.6}
{"substituent": "acetyl", "molecule": "CON1CCC(C(C)=O)CC1=O", "product": "CON1CCC(C(C)=O)CC1=[OH+]", "proton_affinity_kj_per_mol": 935.2}
{"substituent": "vinyl", "molecule": "C=CC1CCN(OC)C(=O)C1", "product": "C=CC1CCN(OC)C(=[OH+])C1", "proton_affinity_kj_per_mol": 925.5}
{"substituent": "aminomethyl", "molecule": "CON1CCC(CN)CC1=O", "product": "CON1CCC(CN)CC1=[OH+]", "proton_affinity_kj_per_mol": 937.3}
{"substituent": "trifluoromethyl", "molecule": "CON1CCC(C(F)(F)F)CC1=O", "product": "CON1CCC(C(F)(F)F)CC1=[OH+]", "proton_affinity_kj_per_mol": 900.7}
{"substituent": "chloro", "molecule": "CON1CCC(Cl)CC1=O", "product": "CON1CCC(Cl)CC1=[OH+]", "proton_affinity_kj_per_mol": 896.7}
{"substituent": "methoxy", "molecule": "COC1CCN(OC)C(=O)C1", "product": "COC1CCN(OC)C(=[OH+])C1", "proton_affinity_kj_per_mol": 930.3}
{"substituent": "cyclopropyl", "molecule": "CON1CCC(C2CC2)CC1=O", "product": "CON1CCC(C2CC2)CC1=[OH+]", "proton_affinity_kj_per_mol": 931.4}
{"substituent": "methyl", "molecule": "CON1CCC(C)CC1=O", "product": "CON1CCC(C)CC1=[OH+]", "proton_affinity_kj_per_mol": 928.3}
{"substituent": "H", "molecule": "CON1CCCCC1=O", "product": "CON1CCCCC1=[OH+]", "proton_affinity_kj_per_mol": 925.4}
{"substituent": "nitro", "molecule": "CON1CCC([N+](=O)[O-])CC1=O", "product": "CON1CCC([N+](=O)[O-])CC1=[OH+]", "proton_affinity_kj_per_mol": 901.2}
{"substituent": "ethyl", "molecule": "CCC1CCN(OC)C(=O)C1", "product": "CCC1CCN(OC)C(=[OH+])C1", "proton_affinity_kj_per_mol": 930.9}
{"substituent": "ethynyl", "molecule": "C#CC1CCN(OC)C(=O)C1", "product": "C#CC1CCN(OC)C(=[OH+])C1", "proton_affinity_kj_per_mol": 914.2}